**Proton affinities (computed, gas phase, 298.15 K, ±2 kJ/mol)**

[N-]=[N+]=NCC(O)CCc1ccccc1:

{"ion_formed": "[N-]=[N+]=NCC([OH2+])CCc1ccccc1", "atom": "O", "proton_affinity_kj_per_mol": 844}

[N-]=[N+]=NCC(O)C[N+](=O)[O-]:

{"ion_formed": "[N-]=[N+]=NCC([OH2+])C[N+](=O)[O-]", "atom": "O", "proton_affinity_kj_per_mol": 798}

C#CCC(=NC)OC:

{"ion_formed": "C#CCC(=[NH+]C)OC", "atom": "N", "proton_affinity_kj_per_mol": 967}
{"ion_formed": "C#CCC(=NC)[OH+]C", "atom": "O", "proton_affinity_kj_per_mol": 781}

C#CCC(=NCc1cccs1)OC:

{"ion_formed": "C#CCC(=[NH+]Cc1cccs1)OC", "atom": "N", "proton_affinity_kj_per_mol": 969}
{"ion_formed": "C#CCC(=NCc1cccs1)[OH+]C", "atom": "O", "proton_affinity_kj_per_mol": 786}

C#CCCC(=NCB(O)O)OC:

{"ion_formed": "C#CCCC(=[NH+]CB(O)O)OC", "atom": "N", "proton_affinity_kj_per_mol": 964}
{"ion_formed": "C#CCCC(=NCB(O)O)[OH+]C", "atom": "O", "proton_affinity_kj_per_mol": 832}

C#CCCC(=NCCC=C)OC:

{"ion_formed": "C#CCCC(=[NH+]CCC=C)OC", "atom": "N", "proton_affinity_kj_per_mol": 979}